# Calculated bond dissociation enthalpy by substituent (isolated molecules, 298.15 K, from a machine-learned potential, ±2 kJ/mol)

substituent,molecule,product,bond dissociation enthalpy (kJ/mol)
H,CCCF,[CH3] + [CH2]CF,379.6
oxiranyl,FCCCC1CO1,[CH2]CF + [CH2]C1CO1,370.3
methyl,CCCCF,[CH2]C + [CH2]CF,375.2
carboxymethyl,O=C(O)CCCCF,[CH2]CC(=O)O + [CH2]CF,379.7
4-methoxyphenyl,COc1ccc(CCCF)cc1,[CH2]c1ccc(OC)cc1 + [CH2]CF,328.3
methoxy,COCCCF,[CH2]OC + [CH2]CF,368.5
acetoxy,CC(=O)OCCCF,[CH2]OC(C)=O + [CH2]CF,378.9
dihydroxyboryl,OB(O)CCCF,[CH2]B(O)O + [CH2]CF,362.2
benzyl,FCCCCc1ccccc1,[CH2]CF + [CH2]Cc1ccccc1,380.4
carbamoyl,NC(=O)CCCF,[CH2]C(N)=O + [CH2]CF,369.4
methylthio,CSCCCF,[CH2]SC + [CH2]CF,346.2
fluoromethyl,FCCCCF,[CH2]CF + [CH2]CF,383.1
methoxycarbonyl,COC(=O)CCCF,[CH2]C(=O)OC + [CH2]CF,366.7

substituent,molecule,product,bond dissociation enthalpy (kJ/mol)
dimethylamino,CN(C)c1cccc(C(=O)NCS)c1,CN(C)c1cccc([C]=O)c1 + [NH]CS,403.9
ethynyl,C#Cc1cccc(C(=O)NCS)c1,C#Cc1cccc([C]=O)c1 + [NH]CS,404.7
carbamoyl,NC(=O)c1cccc(C(=O)NCS)c1,NC(=O)c1cccc([C]=O)c1 + [NH]CS,405.8
phenyl,O=C(NCS)c1cccc(-c2ccccc2)c1,O=[C]c1cccc(-c2ccccc2)c1 + [NH]CS,403.7
carboxy,O=C(O)c1cccc(C(=O)NCS)c1,O=[C]c1cccc(C(=O)O)c1 + [NH]CS,405.5
nitro,O=C(NCS)c1cccc([N+](=O)[O-])c1,O=[C]c1cccc([N+](=O)[O-])c1 + [NH]CS,408.3
hydroxy,O=C(NCS)c1cccc(O)c1,O=[C]c1cccc(O)c1 + [NH]CS,404.7
mercapto,O=C(NCS)c1cccc(S)c1,O=[C]c1cccc(S)c1 + [NH]CS,404.2
fluoro,O=C(NCS)c1cccc(F)c1,O=[C]c1cccc(F)c1 + [NH]CS,404.6
methylthio,CSc1cccc(C(=O)NCS)c1,CSc1cccc([C]=O)c1 + [NH]CS,404.0
acetyl,CC(=O)c1cccc(C(=O)NCS)c1,CC(=O)c1cccc([C]=O)c1 + [NH]CS,405.5
methyl,Cc1cccc(C(=O)NCS)c1,Cc1cccc([C]=O)c1 + [NH]CS,402.9
methylsulfonyl,CS(=O)(=O)c1cccc(C(=O)NCS)c1,CS(=O)(=O)c1cccc([C]=O)c1 + [NH]CS,409.1
cyclopropyl,O=C(NCS)c1cccc(C2CC2)c1,O=[C]c1cccc(C2CC2)c1 + [NH]CS,402.5
benzyl,O=C(NCS)c1cccc(Cc2ccccc2)c1,O=[C]c1cccc(Cc2ccccc2)c1 + [NH]CS,403.2
tert-butyl,CC(C)(C)c1cccc(C(=O)NCS)c1,CC(C)(C)c1cccc([C]=O)c1 + [NH]CS,402.4
isopropyl,CC(C)c1cccc(C(=O)NCS)c1,CC(C)c1cccc([C]=O)c1 + [NH]CS,403.2
hydroxymethyl,O=C(NCS)c1cccc(CO)c1,O=[C]c1cccc(CO)c1 + [NH]CS,403.8
formyl,O=Cc1cccc(C(=O)NCS)c1,O=[C]c1cccc(C=O)c1 + [NH]CS,406.5
vinyl,C=Cc1cccc(C(=O)NCS)c1,C=Cc1cccc([C]=O)c1 + [NH]CS,403.1
H,O=C(NCS)c1ccccc1,O=[C]c1ccccc1 + [NH]CS,402.8
methoxycarbonyl,COC(=O)c1cccc(C(=O)NCS)c1,COC(=O)c1cccc([C]=O)c1 + [NH]CS,406.0
bromo,O=C(NCS)c1cccc(Br)c1,O=[C]c1cccc(Br)c1 + [NH]CS,404.7
chloro,O=C(NCS)c1cccc(Cl)c1,O=[C]c1cccc(Cl)c1 + [NH]CS,404.7
cyano,N#Cc1cccc(C(=O)NCS)c1,N#Cc1cccc([C]=O)c1 + [NH]CS,405.4
trifluoromethyl,O=C(NCS)c1cccc(C(F)(F)F)c1,O=[C]c1cccc(C(F)(F)F)c1 + [NH]CS,406.1
ethyl,CCc1cccc(C(=O)NCS)c1,CCc1cccc([C]=O)c1 + [NH]CS,403.0
amino,Nc1cccc(C(=O)NCS)c1,Nc1cccc([C]=O)c1 + [NH]CS,403.9
acetoxy,CC(=O)Oc1cccc(C(=O)NCS)c1,CC(=O)Oc1cccc([C]=O)c1 + [NH]CS,406.4
acetamido,CC(=O)Nc1cccc(C(=O)NCS)c1,CC(=O)Nc1cccc([C]=O)c1 + [NH]CS,406.4
methoxy,COc1cccc(C(=O)NCS)c1,COc1cccc([C]=O)c1 + [NH]CS,404.0
aminomethyl,NCc1cccc(C(=O)NCS)c1,NCc1cccc([C]=O)c1 + [NH]CS,403.6

substituent,molecule,product,bond dissociation enthalpy (kJ/mol)
dimethylamino,CN(C)C1C=COC=C1,CN(C)C1[C]=COC=C1 + [H],470.2
2-thienyl,C1=CC(c2cccs2)C=CO1,[C]1=COC=CC1c1cccs1 + [H],476.8
acetamido,CC(=O)NC1C=COC=C1,CC(=O)NC1[C]=COC=C1 + [H],477.0
cyclopropyl,C1=CC(C2CC2)C=CO1,[C]1=COC=CC1C1CC1 + [H],474.5
4-chlorophenyl,Clc1ccc(C2C=COC=C2)cc1,Clc1ccc(C2[C]=COC=C2)cc1 + [H],475.8
propynyl,CC#CC1C=COC=C1,CC#CC1[C]=COC=C1 + [H],477.7
methoxy,COC1C=COC=C1,COC1[C]=COC=C1 + [H],476.3
trifluoromethyl,FC(F)(F)C1C=COC=C1,FC(F)(F)C1[C]=COC=C1 + [H],479.9
vinyl,C=CC1C=COC=C1,C=CC1[C]=COC=C1 + [H],474.9
carboxy,O=C(O)C1C=COC=C1,O=C(O)C1[C]=COC=C1 + [H],479.6
fluoro,FC1C=COC=C1,FC1[C]=COC=C1 + [H],480.2
4-nitrophenyl,O=[N+]([O-])c1ccc(C2C=COC=C2)cc1,O=[N+]([O-])c1ccc(C2[C]=COC=C2)cc1 + [H],476.4
4-methoxyphenyl,COc1ccc(C2C=COC=C2)cc1,COc1ccc(C2[C]=COC=C2)cc1 + [H],475.1
ethyl,CCC1C=COC=C1,CCC1[C]=COC=C1 + [H],472.3
carbamoyl,NC(=O)C1C=COC=C1,NC(=O)C1[C]=COC=C1 + [H],474.1
amino,NC1C=COC=C1,NC1[C]=COC=C1 + [H],474.0
silyl,[SiH3]C1C=COC=C1,[SiH3]C1[C]=COC=C1 + [H],473.0
ethynyl,C#CC1C=COC=C1,C#CC1[C]=COC=C1 + [H],478.6
allyl,C=CCC1C=COC=C1,C=CCC1[C]=COC=C1 + [H],473.5
cyano,N#CC1C=COC=C1,N#CC1[C]=COC=C1 + [H],481.3
chloro,ClC1C=COC=C1,ClC1[C]=COC=C1 + [H],481.7
formyl,O=CC1C=COC=C1,O=CC1[C]=COC=C1 + [H],476.2
nitro,O=[N+]([O-])C1C=COC=C1,O=[N+]([O-])C1[C]=COC=C1 + [H],480.9
methoxymethyl,COCC1C=COC=C1,COCC1[C]=COC=C1 + [H],473.6
carboxymethyl,O=C(O)CC1C=COC=C1,O=C(O)CC1[C]=COC=C1 + [H],473.7
hydroxy,OC1C=COC=C1,OC1[C]=COC=C1 + [H],478.0
acetyl,CC(=O)C1C=COC=C1,CC(=O)C1[C]=COC=C1 + [H],473.9
4-fluorophenyl,Fc1ccc(C2C=COC=C2)cc1,Fc1ccc(C2[C]=COC=C2)cc1 + [H],475.6
H,C1=COC=CC1,[C]1=COC=CC1 + [H],473.0
methylthio,CSC1C=COC=C1,CSC1[C]=COC=C1 + [H],478.9
benzyl,C1=CC(Cc2ccccc2)C=CO1,[C]1=COC=CC1Cc1ccccc1 + [H],473.5
aminomethyl,NCC1C=COC=C1,NCC1[C]=COC=C1 + [H],473.0
methyl,CC1C=COC=C1,CC1[C]=COC=C1 + [H],473.2
mercapto,SC1C=COC=C1,SC1[C]=COC=C1 + [H],479.5
chloromethyl,ClCC1C=COC=C1,ClCC1[C]=COC=C1 + [H],474.8
isopropenyl,C=C(C)C1C=COC=C1,C=C(C)C1[C]=COC=C1 + [H],474.2
fluoromethyl,FCC1C=COC=C1,FCC1[C]=COC=C1 + [H],477.3
isopropyl,CC(C)C1C=COC=C1,CC(C)C1[C]=COC=C1 + [H],472.1
4-aminophenyl,Nc1ccc(C2C=COC=C2)cc1,Nc1ccc(C2[C]=COC=C2)cc1 + [H],475.1
phenoxy,C1=CC(Oc2ccccc2)C=CO1,[C]1=COC=CC1Oc1ccccc1 + [H],475.5